**Heart cut from silver, Ag38, heated, 1.5 ps at each temperature, computed**

| temperature (K) | bonds left from before heating | pieces | outcome |
| --- | --- | --- | --- |
| 300 | 97% | 1 | bends but holds |
| 700 | 98% | 1 | bends but holds |
| 1100 | 90% | 1 | bends but holds |
| 1600 | 75% | 1 | rearranges |
| 2200 | 61% | 1 | loses its order and draws into a ball |